# Conformers (calculated, isolated molecules, atoms numbered as in the SMILES, hydrogens last, machine-learned potential, ±0.4 kJ/mol)

## C#CCNCC1CC1

conformer,shape,energy above the lowest (kJ/mol)
1,C2-C3-N4-C5 -61°; C3-N4-C5-C6 176°; N4-C5-C6-C7 -154°,0.00
2,C2-C3-N4-C5 57°; C3-N4-C5-C6 69°; N4-C5-C6-C7 -91°,0.71
3,C2-C3-N4-C5 -62°; C3-N4-C5-C6 174°; N4-C5-C6-C7 148°,4.93
4,C2-C3-N4-C5 173°; C3-N4-C5-C6 -176°; N4-C5-C6-C7 155°,5.69
5,C2-C3-N4-C5 171°; C3-N4-C5-C6 72°; N4-C5-C6-C7 -93°,7.78

19
C#CCNCC1CC1 conformer 1, 0.00 kJ/mol
C 1.8409 -1.4130 -2.4960
C 0.9062 -0.6513 -2.4630
C -0.2180 0.2949 -2.3560
N -0.4116 0.8577 -1.0275
C -0.7090 -0.1499 -0.0166
C -0.7890 0.4855 1.3382
C -0.5052 -0.3491 2.5507
C 0.4880 0.6902 2.1060
H 2.6613 -2.0856 -2.5347
H -1.1377 -0.2127 -2.6497
H -0.0653 1.1095 -3.0628
H 0.4288 1.3513 -0.7511
H -1.6640 -0.6124 -0.2783
H 0.0436 -0.9512 0.0096
H -1.5410 1.2555 1.4397
H -1.0735 -0.1533 3.4465
H -0.2474 -1.3857 2.3917
H 1.4015 0.3380 1.6480
H 0.5912 1.5814 2.7051

19
C#CCNCC1CC1 conformer 2, 0.71 kJ/mol
C 0.0728 -2.6230 1.6260
C 0.4482 -2.1541 0.5796
C 0.8517 -1.5568 -0.7051
N -0.2331 -0.9394 -1.4584
C -0.9470 0.1081 -0.7325
C -0.0966 1.3303 -0.5337
C 0.7398 1.4624 0.7108
C -0.4901 2.3078 0.5357
H -0.2464 -3.0467 2.5456
H 1.6166 -0.8046 -0.5175
H 1.3049 -2.3260 -1.3288
H -0.8908 -1.6587 -1.7286
H -1.3058 -0.2321 0.2496
H -1.8231 0.3659 -1.3290
H 0.3192 1.7444 -1.4424
H 0.6914 0.6546 1.4273
H 1.7013 1.9463 0.6288
H -0.3600 3.3597 0.3350
H -1.3530 2.0621 1.1375

19
C#CCNCC1CC1 conformer 3, 4.93 kJ/mol
C 3.5204 -0.6773 -1.1339
C 2.4266 -0.4016 -1.5611
C 1.0827 -0.0288 -2.0359
N 0.2261 0.5886 -1.0337
C -0.0491 -0.2888 0.1004
C -0.8090 0.4389 1.1688
C -1.7821 -0.3259 2.0194
C -2.2815 0.6562 0.9948
H 4.4854 -0.9253 -0.7682
H 0.5789 -0.9213 -2.4099
H 1.1825 0.6553 -2.8777
H 0.6708 1.4340 -0.6970
H 0.8684 -0.7180 0.5240
H -0.6553 -1.1220 -0.2666
H -0.2596 1.2283 1.6666
H -1.8668 -0.0599 3.0614
H -1.9040 -1.3781 1.8083
H -2.7261 0.2636 0.0926
H -2.7083 1.5820 1.3478

19
C#CCNCC1CC1 conformer 4, 5.69 kJ/mol
C 3.8425 -1.8613 0.4993
C 2.6467 -1.7634 0.6075
C 1.1942 -1.6352 0.7060
N 0.7681 -0.2601 0.4848
C -0.6815 -0.1503 0.4296
C -1.0926 1.2560 0.1153
C -2.4248 1.5025 -0.5261
C -1.1620 1.6835 -1.3244
H 4.8973 -1.9447 0.4163
H 0.7304 -2.3404 0.0014
H 0.8742 -1.9341 1.7058
H 1.1634 0.0772 -0.3845
H -1.0769 -0.4519 1.4030
H -1.1257 -0.8279 -0.3183
H -0.7455 1.9974 0.8211
H -3.0365 0.6411 -0.7503
H -2.9717 2.3856 -0.2357
H -0.8595 2.6879 -1.5757
H -0.9400 0.9381 -2.0750

## CC(C)CC(=S)c1ccc(N)cc1

conformer,shape,energy above the lowest (kJ/mol)
1,C1-C2-C4-C5 179°; C2-C4-C5-S6 112°; C4-C5-C7-C8 -17°; C9-C10-N11-H25 -24°,0.00
2,C1-C2-C4-C5 -63°; C2-C4-C5-S6 -71°; C4-C5-C7-C8 169°; C9-C10-N11-H25 24°,2.65
3,C1-C2-C4-C5 62°; C2-C4-C5-S6 78°; C4-C5-C7-C8 175°; C9-C10-N11-H25 -24°,2.95
4,C1-C2-C4-C5 -60°; C2-C4-C5-S6 96°; C4-C5-C7-C8 157°; C9-C10-N11-H25 25°,8.61

## CC(C)C/C=C/C(=O)CC#N

conformer,shape,energy above the lowest (kJ/mol)
1,C1-C2-C4-C5 176°; C2-C4-C5-C6 122°; C5-C6-C7-O8 -174°; C6-C7-C9-C10 60°,0.00
2,C1-C2-C4-C5 -63°; C2-C4-C5-C6 116°; C5-C6-C7-O8 -174°; C6-C7-C9-C10 57°,1.48
3,C1-C2-C4-C5 -173°; C2-C4-C5-C6 -120°; C5-C6-C7-O8 -176°; C6-C7-C9-C10 61°,2.04
4,C1-C2-C4-C5 64°; C2-C4-C5-C6 -117°; C5-C6-C7-O8 4°; C6-C7-C9-C10 43°,2.32
5,C1-C2-C4-C5 -175°; C2-C4-C5-C6 -125°; C5-C6-C7-O8 -2°; C6-C7-C9-C10 -40°,2.57

## CC(C)C/C=C\C(=O)CC#N

conformer,shape,energy above the lowest (kJ/mol)
1,C1-C2-C4-C5 -175°; C2-C4-C5-C6 85°; C5-C6-C7-O8 -10°; C6-C7-C9-C10 46°,0.00
2,C1-C2-C4-C5 177°; C2-C4-C5-C6 -89°; C5-C6-C7-O8 14°; C6-C7-C9-C10 42°,0.18
3,C1-C2-C4-C5 -66°; C2-C4-C5-C6 110°; C5-C6-C7-O8 -14°; C6-C7-C9-C10 -43°,0.23
4,C1-C2-C4-C5 -171°; C2-C4-C5-C6 -120°; C5-C6-C7-O8 -11°; C6-C7-C9-C10 -45°,0.72

## O=C(N[C@@H]1CC[C@@H](/C=C\c2cccnn2)S1)c1ccccc1

conformer,shape,energy above the lowest (kJ/mol)
1,O1-C2-N3-C4 4°; C2-N3-C4-C5 -80°; C6-C7-C8-C9 -94°; C8-C9-C10-C11 -164°; O1-C2-C17-C18 161°,0.00
2,O1-C2-N3-C4 7°; C2-N3-C4-C5 -148°; C6-C7-C8-C9 -103°; C8-C9-C10-C11 -156°; O1-C2-C17-C18 156°,1.04
3,O1-C2-N3-C4 0°; C2-N3-C4-C5 -88°; C6-C7-C8-C9 -100°; C8-C9-C10-C11 -158°; O1-C2-C17-C18 22°,1.04
4,O1-C2-N3-C4 2°; C2-N3-C4-C5 -72°; C6-C7-C8-C9 -147°; C8-C9-C10-C11 174°; O1-C2-C17-C18 164°,2.20
5,O1-C2-N3-C4 0°; C2-N3-C4-C5 -82°; C6-C7-C8-C9 -140°; C8-C9-C10-C11 -35°; O1-C2-C17-C18 23°,4.95

## O=C(N[C@@H]1CC[C@H](/C=C/c2cccnn2)S1)c1ccccc1

conformer,shape,energy above the lowest (kJ/mol)
1,O1-C2-N3-C4 5°; C2-N3-C4-C5 -82°; C6-C7-C8-C9 128°; C8-C9-C10-C11 -178°; O1-C2-C17-C18 -19°,0.00
2,O1-C2-N3-C4 5°; C2-N3-C4-C5 -82°; C6-C7-C8-C9 130°; C8-C9-C10-C11 -176°; O1-C2-C17-C18 -20°,0.11
3,O1-C2-N3-C4 6°; C2-N3-C4-C5 -82°; C6-C7-C8-C9 126°; C8-C9-C10-C11 -4°; O1-C2-C17-C18 -21°,1.55
4,O1-C2-N3-C4 4°; C2-N3-C4-C5 -83°; C6-C7-C8-C9 -118°; C8-C9-C10-C11 177°; O1-C2-C17-C18 159°,5.38